Calculated heats of reaction (gas phase, 298.15 K, machine-learned potential, ±2 kJ/mol):

| reaction | type | heat of reaction (kJ/mol) | ΔG (kJ/mol) |
| --- | --- | --- | --- |
| CC(=N)OC(C)=O + C (methane) ⇌ CC (ethane) + CC(=O)OC=N | exchange of groups with methane | 32 | 28 |
| CC(=N)OC(C)=O + ClCl (chlorine) ⇌ CC(=O)OC(=N)CCl + Cl (hydrogen chloride) | chlorination of a saturated carbon | -101 | -99 |
| CC(O)C(O)CC(=O)O + C (methane) ⇌ CC (ethane) + O=C(O)CC(O)CO | exchange of groups with methane | 29 | 24 |
| CC(O)C(O)CC(=O)O ⇌ CC(O)C(=O)CC(=O)O + [H][H] (hydrogen) | loss of hydrogen from the alcohol | 80 | 43 |
| Cc1ccco1 (2-methylfuran) + ClCl (chlorine) ⇌ Cc1cc(Cl)co1 + Cl (hydrogen chloride) | chlorination of the aromatic ring | -110 | -109 |
| Cc1ccco1 (2-methylfuran) + ClCl (chlorine) ⇌ ClCc1ccco1 (2-chloromethylfuran) + Cl (hydrogen chloride) | chlorination of a saturated carbon | -104 | -102 |
| O=NOc1ccccn1 (2-nitrosooxypyridine) + O (water) ⇌ Oc1ccccn1 (2-hydroxypyridine) + O=NO | hydrolysis of the nitrite | -15 | -18 |
| O=NOc1ccccn1 (2-nitrosooxypyridine) + O[N+](=O)[O-] (nitric acid) ⇌ O=NOc1ncccc1[N+](=O)[O-] + O (water) | nitration of the aromatic ring with nitric acid | -96 | -91 |
| C=CCC(O)(Cl)C#N + C (methane) ⇌ C=CCC(O)Cl + CC#N (acetonitrile) | exchange of groups with methane | -22 | -28 |
| C=CCC(O)(Cl)C#N + Cl (hydrogen chloride) ⇌ CC(Cl)CC(O)(Cl)C#N | addition of hydrogen chloride to the C=C bond | -64 | -19 |
| NCNCCl + ClCl (chlorine) ⇌ NC(Cl)NCCl + Cl (hydrogen chloride) | chlorination of a saturated carbon | -146 | -143 |
| NCNCCl + O (water) ⇌ NCNCO + Cl (hydrogen chloride) | exchange of chlorine for hydroxyl | 25 | 27 |
| NC(CS)CC(=O)O + CN (methylamine) ⇌ CNC(=O)CC(N)CS + O (water) | condensation of the acid with methylamine | -29 | -26 |
| NC(CS)CC(=O)O + ClCl (chlorine) ⇌ NC(Cl)(CS)CC(=O)O + Cl (hydrogen chloride) | chlorination of a saturated carbon | -142 | -138 |
| FC(F)c1ncon1 + ClCl (chlorine) ⇌ FC(F)c1noc(Cl)n1 + Cl (hydrogen chloride) | chlorination of the aromatic ring | -103 | -101 |
| FC(F)c1ncon1 + ClCl (chlorine) ⇌ FC(F)(Cl)c1ncon1 + Cl (hydrogen chloride) | chlorination of a saturated carbon | -112 | -108 |